Relaxed molecules: calculated positions (Å); atoms in the order of the SMILES, hydrogens last

atom x y z
C1 0.725 -2.569 -0.261
C2 -0.028 -1.648 -0.069
C3 -0.922 -0.522 0.143
C4 -1.283 0.221 -1.174
C5 -0.133 1.209 -0.896
C6 -0.190 0.790 0.592
C7 1.041 0.700 1.353
C8 2.076 0.614 1.965
H9 1.388 -3.383 -0.420
H10 -1.755 -0.823 0.776
H11 -2.257 0.700 -1.088
H12 -1.241 -0.365 -2.086
H13 0.797 0.871 -1.347
H14 -0.288 2.261 -1.119
H15 -0.912 1.410 1.123
H16 2.986 0.537 2.505

Bonds of each atom but hydrogen, with their lengths:
C1: C2 1.205, H9 1.062
C2: C1 1.205, C3 1.453
C3: C2 1.453, C4 1.555, C6 1.568, H10 1.089
C4: C3 1.555, C5 1.541, H11 1.089, H12 1.085
C5: C4 1.541, C6 1.547, H13 1.087, H14 1.086
C6: C3 1.568, C5 1.547, C7 1.450, H15 1.090
C7: C6 1.450, C8 1.205
C8: C7 1.205, H16 1.061

Triple bonds: C1#C2, C7#C8

SMILES: C#C[C@@H]1CC[C@@H]1C#C

---

atom x y z
O1 -2.150 0.598 0.866
C2 -1.973 0.103 -0.219
O3 -2.648 0.519 -1.314
C4 -0.977 -0.968 -0.543
C5 0.293 -0.360 -1.154
C6 0.970 0.656 -0.233
B7 1.512 0.066 1.124
O8 1.787 0.829 2.224
O9 1.774 -1.269 1.209
H10 -3.231 1.229 -1.016
H11 -1.424 -1.668 -1.248
H12 -0.735 -1.489 0.379
H13 0.039 0.103 -2.108
H14 0.982 -1.177 -1.362
H15 1.826 1.091 -0.759
H16 0.297 1.495 -0.033
H17 1.534 1.746 2.118
H18 2.123 -1.504 2.072

Bonds of each atom but hydrogen, with their lengths:
O1: C2 1.206
C2: O1 1.206, O3 1.352, C4 1.498
O3: C2 1.352, H10 0.966
C4: C2 1.498, C5 1.535, H11 1.089, H12 1.086
C5: C4 1.535, C6 1.529, H13 1.090, H14 1.089
C6: C5 1.529, B7 1.576, H15 1.095, H16 1.094
B7: C6 1.576, O8 1.367, O9 1.363
O8: B7 1.367, H17 0.957
O9: B7 1.363, H18 0.960

Double bond: O1=C2

SMILES: O=C(O)CCCB(O)O